## Calculated electron affinities of radicals (isolated molecules, 298.15 K, machine-learned potential, ±0.5 kcal/mol)

radical: anion; electron affinity (kcal/mol)
[NH]C=CO: [NH-]C=CO; 19.0
NC=C[O]: NC=C[O-]; 25.0
[NH]C=COC(F)(F)F: [NH-]C=COC(F)(F)F; 39.1
[NH]C=Cc1ccc(C(F)(F)F)cc1: [NH-]C=Cc1ccc(C(F)(F)F)cc1; 49.4
[NH]C=Cc1ccc(Cl)cc1: [NH-]C=Cc1ccc(Cl)cc1; 42.8
[NH]C=Cc1ccc(N)cc1: [NH-]C=Cc1ccc(N)cc1; 31.6
[NH]c1ccc(C=CN)cc1: [NH-]c1ccc(C=CN)cc1; 36.7
[NH]CC=CBr: [NH-]CC=CBr; 27.3
NCC=C[CH]C(=O)O: NCC=C[CH-]C(=O)O; 43.3
NCC=CCC([O])=O: NCC=CCC(=O)[O-]; 84.2
[NH]CC=CCc1ccccc1: [NH-]CC=CCc1ccccc1; 23.1
[NH]CC=CCl: [NH-]CC=CCl; 26.2
[NH]c1ccc(C=CBr)cc1: [NH-]c1ccc(C=CBr)cc1; 47.6